Bond dissociation enthalpies of ClC(Cl)C1CO1, calculated (gas phase, 298.15 K, ±1.8 kJ/mol):

bond: radicals formed; bond dissociation enthalpy (kJ/mol)
- C-Cl: chlorine atom, [Cl] + Cl[CH]C1CO1; 323.7
- C-C: Cl[CH]Cl + [CH]1CO1; 384.9
- C-H: Cl[C](Cl)C1CO1 + hydrogen atom, [H]; 393.7
- C-H: ClC(Cl)[C]1CO1 + hydrogen atom, [H]; 433.7
- C-H: ClC(Cl)C1[CH]O1 + hydrogen atom, [H]; 438.5